**Computed enthalpies of homolysis (gas phase, 298.15 K, some bonds left out, machine-learned potential, ±0.5 kcal/mol)**

CCC1CCCC(OOC)C1

bond: radicals formed, enthalpy of homolysis (kcal/mol)
- C-H: [CH2]CC1CCCC(OOC)C1 + hydrogen atom ([H]), 101.3
- C-H: CCC1CC[CH]C(OOC)C1 + hydrogen atom ([H]), 100.3
- C-H: CCC1[CH]C(OOC)CCC1 + hydrogen atom ([H]), 99.9
- C-H: CCC1[CH]CCC(OOC)C1 + hydrogen atom ([H]), 99.4
- C-H: CCC1C[CH]CC(OOC)C1 + hydrogen atom ([H]), 98.9
- C-H: C[CH]C1CCCC(OOC)C1 + hydrogen atom ([H]), 98.7
- C-H: CC[C]1CCCC(OOC)C1 + hydrogen atom ([H]), 97.3
- C-C: methyl radical ([CH3]) + [CH2]C1CCCC(OOC)C1, 89.6
- C-C: ethyl radical ([CH2]C) + COOC1C[CH]CCC1, 87.7
- C-O: CCC1C[CH]CCC1 + CO[O], 70.6
- C-O: CCC1CCCC(O[O])C1 + methyl radical ([CH3]), 66.1
- O-O: CCC1CCCC([O])C1 + methoxy radical (C[O]), 39.1

CCC1CCCC(S(C)(=O)=O)C1

- C-H: [CH2]S(=O)(=O)C1CCCC(CC)C1 + hydrogen atom ([H]), 104.3
- C-H: [CH2]CC1CCCC(S(C)(=O)=O)C1 + hydrogen atom ([H]), 100.9
- C-H: CCC1[CH]C(S(C)(=O)=O)CCC1 + hydrogen atom ([H]), 99.5
- C-H: CCC1[CH]CCC(S(C)(=O)=O)C1 + hydrogen atom ([H]), 99.5
- C-H: CCC1C[CH]CC(S(C)(=O)=O)C1 + hydrogen atom ([H]), 99.1
- C-H: C[CH]C1CCCC(S(C)(=O)=O)C1 + hydrogen atom ([H]), 98.8
- C-H: CCC1CC[CH]C(S(C)(=O)=O)C1 + hydrogen atom ([H]), 98.2
- C-H: CC[C]1CCCC(S(C)(=O)=O)C1 + hydrogen atom ([H]), 97.5
- C-H: CCC1CCC[C](S(C)(=O)=O)C1 + hydrogen atom ([H]), 97.1
- C-C: methyl radical ([CH3]) + [CH2]C1CCCC(S(C)(=O)=O)C1, 89.7
- C-C: ethyl radical ([CH2]C) + CS(=O)(=O)C1C[CH]CCC1, 88.1
- C-S: CCC1C[CH]CCC1 + C[S](=O)=O, 72.5
- C-S: CCC1CCCC([S](=O)=O)C1 + methyl radical ([CH3]), 71.0

CCC1CCCC(SC)C1

- C-H: [CH2]CC1CCCC(SC)C1 + hydrogen atom ([H]), 101.2
- C-H: CCC1CC[CH]C(SC)C1 + hydrogen atom ([H]), 99.6
- C-H: CCC1[CH]CCC(SC)C1 + hydrogen atom ([H]), 99.3
- C-H: CCC1C[CH]CC(SC)C1 + hydrogen atom ([H]), 98.8
- C-H: C[CH]C1CCCC(SC)C1 + hydrogen atom ([H]), 98.6
- C-H: CCC1[CH]C(SC)CCC1 + hydrogen atom ([H]), 98.2
- C-H: CC[C]1CCCC(SC)C1 + hydrogen atom ([H]), 97.3
- C-H: [CH2]SC1CCCC(CC)C1 + hydrogen atom ([H]), 93.2
- C-H: CCC1CCC[C](SC)C1 + hydrogen atom ([H]), 92.4
- C-C: methyl radical ([CH3]) + [CH2]C1CCCC(SC)C1, 89.2
- C-C: ethyl radical ([CH2]C) + CSC1C[CH]CCC1, 87.8
- C-S: CCC1CCCC([S])C1 + methyl radical ([CH3]), 73.6
- C-S: CCC1C[CH]CCC1 + C[S], 72.7